# Geometry and vibrations (computed, gas phase, Å, at the energy minimum)

## CS(=O)(=O)[C@H]1CCCC[C@H]1O, C7H14O3S

25
C7H14O3S
C 1.02 0.08 0.40
H 1.11 -2.03 0.76
C 1.54 -1.31 0.06
H -1.52 2.69 2.69
O 1.70 0.99 -0.43
C -0.87 -0.23 -1.26
O -0.41 2.73 0.09
C -0.33 -1.62 -1.60
H -0.43 0.52 -1.92
H -0.02 1.73 2.68
H 1.69 -1.02 -2.06
H 1.26 1.85 -0.36
H -1.95 -0.19 -1.38
H 1.24 0.29 1.46
H 1.54 -2.71 -1.58
H -1.61 0.92 2.84
H 2.62 -1.31 0.20
C -1.06 1.74 2.40
H -0.56 -1.85 -2.64
H -0.83 -2.36 -0.98
C -0.50 0.11 0.18
H -0.97 -0.62 0.86
C 1.18 -1.70 -1.37
O -2.63 1.64 0.33
S -1.23 1.67 0.64

Vibrational wavenumbers, cm⁻¹: 43, 125, 163, 174, 201, 252, 266, 288, 310, 322, 363, 395, 473, 501, 514, 561, 591, 677, 753, 774, 829, 839, 875, 918, 924, 970, 974, 1008, 1024, 1046, 1082, 1098, 1150, 1155, 1175, 1225, 1249, 1266, 1304, 1309, 1330, 1351, 1360, 1364, 1372, 1391, 1398, 1406, 1456, 1462, 1464, 1481, 1493, 1496, 1508, 2986, 3018, 3033, 3041, 3052, 3063, 3064, 3086, 3094, 3103, 3120, 3168, 3179, 3721
Zero-point energy: 563.6 kJ/mol
Entropy at 298.15 K (vibrations below 60 cm^-1 counted as 60): 425.2 J/(mol K)
Rotational constants (GHz): 1.770, 0.723, 0.636

## CS[C@H]1CCCC[C@@H]1C(=O)O, C8H14O2S

25
C8H14O2S
C 0.58 1.64 -1.39
H 1.53 -2.39 0.33
H -0.85 -0.94 1.57
H 1.34 -0.89 -1.78
H -1.74 1.04 2.16
H -1.40 2.74 2.52
C 0.70 0.25 0.66
H -0.23 -0.69 -2.54
O -0.37 2.56 -1.65
C -1.24 1.94 1.80
S 0.55 1.72 1.71
C 0.03 0.42 -0.71
H 0.09 3.30 -2.08
H -0.02 -2.95 -1.52
C -0.22 -2.09 -0.89
H -1.30 -2.03 -0.75
H 0.08 -3.15 0.97
H 0.73 -1.13 2.30
C 0.45 -2.25 0.47
C 0.22 -1.03 1.35
H 1.78 0.18 0.49
O 1.73 1.78 -1.71
H -1.05 0.55 -0.57
H -1.65 2.24 0.84
C 0.27 -0.82 -1.58

Vibrational wavenumbers, cm⁻¹: 52, 78, 85, 136, 141, 190, 233, 258, 265, 329, 336, 388, 442, 486, 509, 614, 660, 719, 757, 772, 812, 861, 872, 909, 952, 966, 979, 986, 1040, 1067, 1075, 1116, 1127, 1143, 1167, 1232, 1249, 1270, 1304, 1312, 1316, 1356, 1367, 1368, 1376, 1381, 1391, 1430, 1481, 1489, 1493, 1495, 1498, 1508, 1815, 3021, 3025, 3030, 3038, 3044, 3047, 3069, 3081, 3082, 3091, 3095, 3138, 3142, 3760
Zero-point energy: 564.1 kJ/mol
Entropy at 298.15 K (vibrations below 60 cm^-1 counted as 60): 445.0 J/(mol K)
Rotational constants (GHz): 1.102, 0.901, 0.606

## CS[C@H]1CCCC[C@H]1C(C)=O, C9H16OS

27
C9H16OS
C 0.29 0.01 -0.52
H -2.86 1.28 -1.24
C -0.78 0.75 -1.32
H -2.50 -0.32 -0.62
C -2.14 0.71 -0.65
H 3.52 -0.47 1.94
H -0.19 -1.79 -2.89
H -1.79 2.32 0.74
H -0.94 0.91 2.60
S 0.03 -1.79 -0.47
C 0.34 0.54 0.92
H -0.84 0.34 -2.33
O 1.18 -0.58 2.86
C 0.51 -2.20 -2.16
H 2.82 -0.97 0.39
H 0.65 1.59 0.84
C 1.42 -0.13 1.75
C 2.81 -0.20 1.16
H 0.50 -3.28 -2.24
H 3.09 0.75 0.71
H 1.27 0.16 -0.99
H 1.51 -1.83 -2.37
H -0.45 1.79 -1.43
H -3.04 1.20 1.26
C -1.02 0.50 1.59
C -2.06 1.26 0.77
H -1.33 -0.55 1.71

Vibrational wavenumbers, cm⁻¹: 43, 69, 102, 135, 147, 162, 184, 198, 250, 277, 324, 367, 404, 439, 480, 532, 586, 624, 710, 746, 782, 840, 855, 900, 916, 932, 972, 976, 985, 1003, 1050, 1056, 1090, 1106, 1112, 1160, 1188, 1233, 1242, 1272, 1302, 1326, 1330, 1336, 1357, 1370, 1386, 1390, 1394, 1405, 1473, 1476, 1487, 1488, 1491, 1493, 1495, 1506, 1770, 2980, 3010, 3013, 3038, 3040, 3040, 3044, 3048, 3075, 3080, 3088, 3103, 3114, 3125, 3144, 3161
Zero-point energy: 621.0 kJ/mol
Entropy at 298.15 K (vibrations below 60 cm^-1 counted as 60): 456.0 J/(mol K)
Rotational constants (GHz): 1.074, 0.931, 0.610

## CS[C@H]1CCCC[C@@H]1C(C)=O, C9H16OS

27
C9H16OS
H 3.73 -0.10 -1.25
C -0.71 -0.45 -0.27
C 3.03 -0.36 -0.46
C -1.79 -0.51 0.80
H -0.80 2.32 2.53
H -2.72 -0.85 0.35
H 0.13 2.15 0.24
H -1.01 0.24 -1.06
H 0.12 -0.90 -3.06
H -2.34 1.56 0.76
C -1.98 0.84 1.49
C 1.67 0.19 -0.76
S -0.47 -2.08 -1.05
H -1.62 -1.27 -3.01
O 1.41 0.75 -1.81
H 3.38 0.02 0.50
H 0.96 -0.66 1.07
H -0.34 0.66 2.87
H -2.73 0.76 2.27
H -0.45 -2.55 -3.36
C -0.66 1.34 2.08
C 0.41 1.42 1.00
H -1.51 -1.27 1.55
C -0.62 -1.64 -2.79
H 1.36 1.76 1.43
H 2.95 -1.44 -0.37
C 0.61 0.06 0.32

Vibrational wavenumbers, cm⁻¹: 44, 68, 86, 138, 141, 163, 171, 228, 242, 255, 322, 350, 357, 435, 451, 502, 585, 613, 733, 763, 803, 854, 864, 898, 927, 949, 982, 985, 996, 1026, 1030, 1064, 1082, 1118, 1133, 1146, 1194, 1234, 1242, 1275, 1303, 1311, 1340, 1356, 1365, 1373, 1379, 1385, 1390, 1406, 1471, 1476, 1483, 1489, 1491, 1495, 1498, 1507, 1767, 3020, 3022, 3024, 3027, 3029, 3038, 3048, 3062, 3074, 3079, 3084, 3090, 3108, 3139, 3153, 3161
Zero-point energy: 621.4 kJ/mol
Entropy at 298.15 K (vibrations below 60 cm^-1 counted as 60): 459.8 J/(mol K)
Rotational constants (GHz): 1.129, 0.860, 0.578

## CS[C@H]1CCCC[C@@H]1C(N)=O, C8H15NOS

26
C8H15NOS
H -0.35 1.93 -2.07
O 2.25 -0.01 -1.63
H -0.28 0.19 -2.27
H 0.23 -2.60 2.43
H 0.44 -1.27 -0.24
C 1.84 0.86 -0.88
H -1.49 -1.50 1.32
C -2.24 -0.45 -0.42
H 2.34 2.46 0.30
C 0.14 -0.44 0.41
N 2.60 1.93 -0.51
C -2.00 0.86 -1.15
C 0.41 0.86 -0.36
H 3.58 1.87 -0.73
H -2.27 1.70 -0.50
H -2.64 0.93 -2.03
H -2.05 -1.28 -1.10
H -1.57 0.24 1.51
H 1.64 -2.79 1.35
H 1.87 -2.40 3.06
H 0.25 1.71 0.31
C -1.33 -0.56 0.80
S 1.23 -0.47 1.86
C 1.23 -2.24 2.20
C -0.54 0.98 -1.56
H -3.29 -0.52 -0.10

Vibrational wavenumbers, cm⁻¹: 35, 60, 82, 131, 140, 170, 199, 263, 286, 320, 338, 373, 390, 433, 486, 504, 562, 641, 739, 749, 772, 808, 859, 871, 901, 945, 968, 976, 986, 1033, 1063, 1075, 1097, 1119, 1140, 1149, 1224, 1232, 1254, 1296, 1307, 1318, 1357, 1362, 1368, 1374, 1380, 1391, 1428, 1477, 1487, 1492, 1492, 1497, 1508, 1632, 1767, 3013, 3020, 3026, 3029, 3039, 3044, 3047, 3079, 3080, 3084, 3091, 3133, 3146, 3591, 3725
Zero-point energy: 594.9 kJ/mol
Entropy at 298.15 K (vibrations below 60 cm^-1 counted as 60): 455.0 J/(mol K)
Rotational constants (GHz): 1.008, 0.931, 0.564

## CS[C@H]1CCCC[C@H]1CN, C8H17NS

27
C8H17NS
H -1.64 -0.66 1.79
H 0.82 -0.99 -1.11
H -3.01 -1.15 0.81
C -0.96 1.60 0.32
C -1.10 -1.28 -0.19
C 1.70 -2.42 1.09
C -2.06 -0.61 0.79
H -0.94 -2.32 0.08
H 2.41 -2.61 1.89
H -2.79 0.90 -0.56
C 1.29 1.73 -0.79
H 1.04 2.70 -1.24
H -2.94 1.33 1.14
H -0.50 1.63 1.31
H -0.48 0.92 -1.65
C -2.29 0.85 0.41
H 2.18 -2.62 0.13
H -1.56 -1.29 -1.19
N 2.26 1.06 -1.65
H -1.13 2.63 0.02
S 1.25 -0.68 1.20
H 0.84 -3.07 1.21
H 2.98 1.71 -1.93
H 2.72 0.34 -1.12
H 1.68 1.94 0.22
C -0.00 0.93 -0.66
C 0.23 -0.54 -0.31

Vibrational wavenumbers, cm⁻¹: 43, 92, 125, 160, 178, 194, 211, 256, 277, 292, 373, 379, 462, 481, 523, 571, 706, 746, 793, 839, 861, 870, 905, 931, 963, 975, 980, 993, 1056, 1062, 1071, 1106, 1111, 1149, 1161, 1187, 1225, 1253, 1283, 1305, 1317, 1329, 1349, 1356, 1369, 1380, 1391, 1397, 1401, 1431, 1473, 1487, 1490, 1493, 1495, 1504, 1508, 1660, 2993, 3008, 3015, 3017, 3022, 3037, 3041, 3051, 3064, 3073, 3075, 3077, 3086, 3127, 3144, 3492, 3580
Zero-point energy: 645.3 kJ/mol
Entropy at 298.15 K (vibrations below 60 cm^-1 counted as 60): 434.2 J/(mol K)
Rotational constants (GHz): 1.235, 1.104, 0.701